Computed effects of one substituent (isolated molecules, 298.15 K, ±0.5 kcal/mol):

Bond dissociation enthalpy

substituent,molecule,product,bond dissociation enthalpy (kcal/mol)
fluoro,CC(=O)CCC(=O)OC(C)CF,CC(=O)CCC([O])=O + C[CH]CF,90.7
tert-butyl,CC(=O)CCC(=O)OC(C)CC(C)(C)C,CC(=O)CCC([O])=O + C[CH]CC(C)(C)C,91.1
H,CC(=O)CCC(=O)OC(C)C,CC(=O)CCC([O])=O + C[CH]C,91.9
2-thienyl,CC(=O)CCC(=O)OC(C)Cc1cccs1,CC(=O)CCC([O])=O + C[CH]Cc1cccs1,92.9
benzyl,CC(=O)CCC(=O)OC(C)CCc1ccccc1,CC(=O)CCC([O])=O + C[CH]CCc1ccccc1,93.2
2-oxopropyl,CC(=O)CCC(=O)OC(C)CCC(C)=O,CC(=O)CCC([O])=O + C[CH]CCC(C)=O,93.7
hydroxymethyl,CC(=O)CCC(=O)OC(C)CCO,CC(=O)CCC([O])=O + C[CH]CCO,94.7

substituent,molecule,product,bond dissociation enthalpy (kcal/mol)
dimethylamino,CN(C)c1ccc2cc(F)oc2c1,CN(C)c1ccc2[c]c(F)oc2c1 + [H],121.8
amino,Nc1ccc2cc(F)oc2c1,Nc1ccc2[c]c(F)oc2c1 + [H],121.9
benzyl,Fc1cc2ccc(Cc3ccccc3)cc2o1,Fc1[c]c2ccc(Cc3ccccc3)cc2o1 + [H],121.9
tert-butyl,CC(C)(C)c1ccc2cc(F)oc2c1,CC(C)(C)c1ccc2[c]c(F)oc2c1 + [H],122.0
cyclopropyl,Fc1cc2ccc(C3CC3)cc2o1,Fc1[c]c2ccc(C3CC3)cc2o1 + [H],122.0
acetamido,CC(=O)Nc1ccc2cc(F)oc2c1,CC(=O)Nc1ccc2[c]c(F)oc2c1 + [H],122.0
methoxy,COc1ccc2cc(F)oc2c1,COc1ccc2[c]c(F)oc2c1 + [H],122.0
hydroxy,Oc1ccc2cc(F)oc2c1,Oc1ccc2[c]c(F)oc2c1 + [H],122.0
H,Fc1cc2ccccc2o1,Fc1[c]c2ccccc2o1 + [H],122.1
mercapto,Fc1cc2ccc(S)cc2o1,Fc1[c]c2ccc(S)cc2o1 + [H],122.1
hydroxymethyl,OCc1ccc2cc(F)oc2c1,OCc1ccc2[c]c(F)oc2c1 + [H],122.1
acetoxy,CC(=O)Oc1ccc2cc(F)oc2c1,CC(=O)Oc1ccc2[c]c(F)oc2c1 + [H],122.2
fluoro,Fc1ccc2cc(F)oc2c1,Fc1ccc2[c]c(F)oc2c1 + [H],122.2
methoxycarbonyl,COC(=O)c1ccc2cc(F)oc2c1,COC(=O)c1ccc2[c]c(F)oc2c1 + [H],122.3
carbamoyl,NC(=O)c1ccc2cc(F)oc2c1,NC(=O)c1ccc2[c]c(F)oc2c1 + [H],122.3
acetyl,CC(=O)c1ccc2cc(F)oc2c1,CC(=O)c1ccc2[c]c(F)oc2c1 + [H],122.3
chloro,Fc1cc2ccc(Cl)cc2o1,Fc1[c]c2ccc(Cl)cc2o1 + [H],122.3
bromo,Fc1cc2ccc(Br)cc2o1,Fc1[c]c2ccc(Br)cc2o1 + [H],122.3
trifluoromethyl,Fc1cc2ccc(C(F)(F)F)cc2o1,Fc1[c]c2ccc(C(F)(F)F)cc2o1 + [H],122.5
methylsulfonyl,CS(=O)(=O)c1ccc2cc(F)oc2c1,CS(=O)(=O)c1ccc2[c]c(F)oc2c1 + [H],122.5

Deprotonation enthalpy

substituent,molecule,product,deprotonation enthalpy (kcal/mol)
nitro,CC(N)CC[N+](=O)[O-],CC(N)C[CH-][N+](=O)[O-],352.4
formyl,CC(N)CCC=O,CC(N)C[CH-]C=O,358.6
acetyl,CC(=O)CCC(C)N,CC(=O)[CH-]CC(C)N,362.3
methylsulfonyl,CC(N)CCS(C)(=O)=O,CC(N)C[CH-]S(C)(=O)=O,364.1
carboxy,CC(N)CCC(=O)O,CC(N)C[CH-]C(=O)O,364.6
methoxycarbonyl,COC(=O)CCC(C)N,COC(=O)[CH-]CC(C)N,366.8
carbamoyl,CC(N)CCC(N)=O,CC(N)C[CH-]C(N)=O,369.6
cyano,CC(N)CCC#N,CC(N)C[CH-]C#N,370.4